## Geometry (calculated, isolated molecules, Å, at the energy minimum)

### COC(=O)[C@H]1C[C@H]1/C=C\[C@H]1CO1, C9H12O3

24
C9H12O3
C -3.6923 -1.5492 1.0082
O -2.5019 -1.8120 0.2570
C -2.0428 -0.7598 -0.4381
O -2.5836 0.3194 -0.4452
C -0.8037 -1.1086 -1.1677
C -0.3668 -0.2134 -2.2884
C 0.4232 -0.2029 -1.0159
C 0.3859 0.9763 -0.1325
C 1.3768 1.3852 0.6680
C 2.6874 0.7365 0.8373
C 3.8685 1.5286 1.1927
O 3.2062 0.7431 2.1794
H -3.5142 -0.7579 1.7313
H -4.4994 -1.2503 0.3446
H -3.9309 -2.4801 1.5087
H -0.5980 -2.1651 -1.2329
H 0.0665 -0.6780 -3.1601
H -0.9997 0.6436 -2.4667
H 1.3494 -0.7570 -1.0384
H -0.5311 1.5503 -0.1523
H 1.2301 2.2738 1.2702
H 2.8585 -0.1990 0.3206
H 3.7602 2.5996 1.3131
H 4.8517 1.1767 0.9072

Rotational constants (GHz): 1.835, 0.405, 0.370

### C=C(CO/C=C\P(C)C)OC(C)=O, C9H15O3P

28
C9H15O3P
C 2.0362 -0.5431 -0.2964
C 1.1629 -1.5374 -0.3004
C -0.3054 -1.4344 -0.5865
O -0.7350 -0.0911 -0.6558
C -0.8641 0.5163 0.5615
C -0.8460 1.8464 0.6600
P -0.4779 2.9321 -0.7432
C -1.9780 2.6889 -1.7785
C -0.9102 4.5416 0.0301
O 1.5984 -2.8553 -0.1162
C 1.2929 -3.4273 1.0795
C 1.8235 -4.8261 1.1386
O 0.6876 -2.8604 1.9474
H 1.7078 0.4639 -0.5033
H 3.0781 -0.7339 -0.0902
H -0.8638 -1.9769 0.1804
H -0.5227 -1.8825 -1.5556
H -0.9993 -0.1535 1.4041
H -0.9947 2.2717 1.6443
H -2.8924 2.8285 -1.2018
H -1.9633 1.6817 -2.1892
H -1.9583 3.4012 -2.6034
H -1.9079 4.5295 0.4700
H -0.1812 4.7845 0.8022
H -0.8672 5.3227 -0.7281
H 1.4490 -5.3983 0.2929
H 1.5224 -5.2869 2.0718
H 2.9089 -4.8018 1.0659

Rotational constants (GHz): 2.055, 0.260, 0.258

### COc1ncccc1C1CCC1, C10H13NO

25
C10H13NO
C -0.6814 -3.2468 0.1036
O -0.6198 -1.8335 0.2734
C 0.5559 -1.2501 -0.0385
N 1.5511 -1.9981 -0.4658
C 2.7090 -1.3778 -0.7564
C 2.8912 -0.0191 -0.6226
C 1.8143 0.7512 -0.1697
C 0.6087 0.1508 0.1311
C -0.5922 0.8929 0.6172
C -0.6192 2.4362 0.5798
C -2.1238 2.3499 0.2438
C -1.8839 0.9042 -0.2405
H -0.4849 -3.5202 -0.9305
H 0.0465 -3.7444 0.7405
H -1.6909 -3.5247 0.3875
H 3.5085 -2.0169 -1.1062
H 3.8415 0.4329 -0.8633
H 1.9237 1.8204 -0.0497
H -0.8532 0.5449 1.6193
H -0.0614 2.8126 -0.2782
H -0.3134 2.9777 1.4725
H -2.5237 3.0666 -0.4690
H -2.7322 2.3658 1.1468
H -2.6334 0.1490 -0.0230
H -1.6372 0.8764 -1.3020

Rotational constants (GHz): 1.435, 0.770, 0.523

### CC(C)C[Si](C)(C)[C@H]1C[C@H]2NCC[C@H]2CCC[C@H]1F, C16H32FNSi

51
C16H32FNSi
C 0.9140 2.6980 4.0256
C 0.3741 3.2112 2.6958
C -0.6043 4.3557 2.9371
C -0.2938 2.0968 1.8810
Si 0.7790 0.6596 1.3144
C 1.1018 -0.6015 2.6575
C 2.4189 1.3108 0.6829
C -0.0840 -0.1449 -0.1728
C 0.6618 -1.3999 -0.6629
C 0.9934 -1.4111 -2.1599
N 1.7398 -2.6058 -2.5607
C 0.7536 -3.6814 -2.7450
C -0.5049 -2.9603 -3.2651
C -0.1481 -1.4652 -3.1902
C -1.3119 -0.4740 -3.0903
C -2.5318 -0.8359 -2.2372
C -2.3171 -1.3121 -0.8043
C -1.5656 -0.3592 0.0984
F -1.6960 -0.8889 1.4035
H 1.3455 3.5116 4.6089
H 0.1092 2.2526 4.6143
H 1.6840 1.9396 3.8889
H 1.2157 3.6036 2.1158
H -0.9927 4.7468 1.9964
H -1.4526 4.0071 3.5295
H -0.1314 5.1763 3.4779
H -1.1432 1.6946 2.4455
H -0.7242 2.5429 0.9754
H 0.2008 -0.7866 3.2404
H 1.8919 -0.2745 3.3339
H 1.4143 -1.5527 2.2230
H 2.9818 1.7978 1.4812
H 2.2777 2.0400 -0.1170
H 3.0407 0.5032 0.2914
H -0.0136 0.6236 -0.9508
H 1.6286 -1.4862 -0.1543
H 0.1145 -2.3006 -0.3793
H 1.6060 -0.5251 -2.3578
H 2.4382 -2.8572 -1.8734
H 0.5253 -4.2097 -1.8129
H 1.1360 -4.4145 -3.4530
H -0.7497 -3.2538 -4.2845
H -1.3671 -3.2017 -2.6464
H 0.3643 -1.2268 -4.1248
H -1.6927 -0.3200 -4.1030
H -0.9167 0.4971 -2.7873
H -3.1886 0.0379 -2.2204
H -3.0945 -1.6167 -2.7532
H -1.8155 -2.2785 -0.7897
H -3.2954 -1.4702 -0.3472
H -2.0754 0.6078 0.1245

Rotational constants (GHz): 0.624, 0.185, 0.169

### CC(C)C[Si](C)(C)[C@H]1C[C@H]2NCC[C@H]2CCC[C@@H]1F, C16H32FNSi

51
C16H32FNSi
C 3.1806 -3.1012 -2.3658
C 2.2213 -2.5256 -1.3295
C 0.8709 -2.2322 -1.9746
C 2.8327 -1.2808 -0.6742
Si 1.8731 -0.4382 0.7016
C 1.1632 -1.7541 1.8331
C 3.0680 0.6329 1.6681
C 0.4558 0.6775 0.1175
C -0.4343 1.1128 1.3016
C -1.7508 0.3669 1.2912
N -2.6004 0.7446 2.4165
C -3.8614 0.0615 2.1478
C -4.0910 0.3990 0.6761
C -2.6745 0.5967 0.0703
C -2.5854 1.9621 -0.6220
C -1.4633 2.2037 -1.6478
C -0.1699 2.8396 -1.1310
C 0.9216 1.8842 -0.6749
F 1.5662 1.4062 -1.8320
H 2.7828 -4.0131 -2.8126
H 4.1480 -3.3337 -1.9204
H 3.3463 -2.3783 -3.1668
H 2.0691 -3.2837 -0.5542
H 0.1144 -1.9730 -1.2329
H 0.5076 -3.1006 -2.5251
H 0.9542 -1.3959 -2.6719
H 3.8002 -1.5576 -0.2377
H 3.0526 -0.5382 -1.4470
H 0.4414 -2.3844 1.3108
H 1.9620 -2.4031 2.1974
H 0.6642 -1.3256 2.7035
H 3.8063 0.0166 2.1835
H 2.5571 1.2364 2.4201
H 3.6107 1.3111 1.0075
H -0.1621 0.0960 -0.5721
H -0.6434 2.1823 1.2748
H 0.0597 0.9370 2.2622
H -1.5293 -0.7141 1.3215
H -2.1923 0.4592 3.2979
H -3.7763 -1.0258 2.2806
H -4.6543 0.4268 2.7979
H -4.6616 -0.3706 0.1593
H -4.6476 1.3330 0.6010
H -2.4791 -0.1730 -0.6793
H -3.5301 2.0804 -1.1581
H -2.5788 2.7506 0.1370
H -1.2368 1.2774 -2.1831
H -1.8671 2.8836 -2.3991
H -0.4021 3.5333 -0.3207
H 0.2822 3.4418 -1.9208
H 1.6794 2.4499 -0.1256

Rotational constants (GHz): 0.465, 0.221, 0.205